# Reaction thermochemistry (calculated, gas phase, 298.15 K, ±0.8 kcal/mol)

reaction: ΔH (kcal/mol)
- CC#C[SiH2]OC[Si](C)(C)C + hydrogen, [H][H] -> CC=C[SiH2]OC[Si](C)(C)C: -31.7
- CC#C[SiH2]OC[Si](C)(C)C + chlorine, ClCl -> C[Si](C)(C)CO[SiH2]C#CCCl + hydrogen chloride, Cl: -23.3
- CC#C[SiH2]OC[Si](C)(C)C + chlorine, ClCl -> CC#C[SiH2]OC[Si](C)(C)CCl + hydrogen chloride, Cl: -26.6
- CC#C[SiH2]OC[Si](C)(C)C + methane, C -> C#C[SiH2]OC[Si](C)(C)C + ethane, CC: 8.4
- CN(C)COC(=O)NCc1ccccc1 + water, O -> CN(C)COC(=O)O + aminomethylbenzene, NCc1ccccc1: 9.2
- CN(C)COC(=O)NCc1ccccc1 + chlorine, ClCl -> CN(C)COC(=O)NCc1ccc(Cl)cc1 + hydrogen chloride, Cl: -28.7
- CN(C)COC(=O)NCc1ccccc1 + chlorine, ClCl -> CN(C)COC(=O)NC(Cl)c1ccccc1 + hydrogen chloride, Cl: -29.5
- CN(C)COC(=O)NCc1ccccc1 + nitric acid, O[N+](=O)[O-] -> CN(C)COC(=O)NCc1cccc([N+](=O)[O-])c1 + water, O: -31.2